Calculated bond dissociation enthalpy by substituent (gas phase, 298.15 K, ±0.5 kcal/mol)

| substituent | molecule | product | bond dissociation enthalpy (kcal/mol) |
| --- | --- | --- | --- |
| methoxycarbonyl | COC(=O)N1CCC(S(C)(=O)=O)CC1 | COC(=O)N1C[CH]C(S(C)(=O)=O)CC1 + [H] | 100.4 |
| cyano | CS(=O)(=O)C1CCN(C#N)CC1 | CS(=O)(=O)C1[CH]CN(C#N)CC1 + [H] | 100.7 |
| methylsulfonyl | CS(=O)(=O)C1CCN(S(C)(=O)=O)CC1 | CS(=O)(=O)C1[CH]CN(S(C)(=O)=O)CC1 + [H] | 99.0 |
| methyl | CN1CCC(S(C)(=O)=O)CC1 | CN1C[CH]C(S(C)(=O)=O)CC1 + [H] | 100.3 |
| formyl | CS(=O)(=O)C1CCN(C=O)CC1 | CS(=O)(=O)C1[CH]CN(C=O)CC1 + [H] | 100.1 |

| substituent | molecule | product | bond dissociation enthalpy (kcal/mol) |
| --- | --- | --- | --- |
| ethynyl | C#CCC(O)(O)C#CC | C#CC[C](O)C#CC + [OH] | 88.7 |
| 4-fluorophenyl | CC#CC(O)(O)Cc1ccc(F)cc1 | CC#C[C](O)Cc1ccc(F)cc1 + [OH] | 87.8 |
| methylthio | CC#CC(O)(O)CSC | CC#C[C](O)CSC + [OH] | 88.1 |
| H | CC#CC(C)(O)O | CC#C[C](C)O + [OH] | 86.2 |
| 4-(trifluoromethyl)phenyl | CC#CC(O)(O)Cc1ccc(C(F)(F)F)cc1 | CC#C[C](O)Cc1ccc(C(F)(F)F)cc1 + [OH] | 87.4 |

| substituent | molecule | product | bond dissociation enthalpy (kcal/mol) |
| --- | --- | --- | --- |
| carbamoyl | CC(CC(N)=O)C(F)(F)F | [CH3] + NC(=O)C[CH]C(F)(F)F | 92.5 |
| carboxy | CC(CC(=O)O)C(F)(F)F | [CH3] + O=C(O)C[CH]C(F)(F)F | 92.2 |
| methyl | CCC(C)C(F)(F)F | CC[CH]C(F)(F)F + [CH3] | 90.8 |
| methoxy | COCC(C)C(F)(F)F | COC[CH]C(F)(F)F + [CH3] | 92.6 |
| H | CC(C)C(F)(F)F | [CH3] + C[CH]C(F)(F)F | 91.2 |